Electron affinities of radicals, calculated (isolated molecules, 298.15 K, ±3 kJ/mol)

radical	anion	electron affinity (kJ/mol)
O=C([CH]NCc1cc(C(O)C(=O)O)[nH]n1)c1nnns1	O=C([CH-]NCc1cc(C(O)C(=O)O)[nH]n1)c1nnns1	196
O=C(O)[C](O)c1cc(CNCC(=O)c2nnns2)n[nH]1	O=C(CNCc1cc([C-](O)C(=O)O)[nH]n1)c1nnns1	239
O=C(C[N]Cc1cc(C(O)C(=O)O)[nH]n1)c1nnns1	O=C(C[N-]Cc1cc(C(O)C(=O)O)[nH]n1)c1nnns1	271
O=C(CNCC1=N[N]C(C(O)C(=O)O)=C1)c1nnns1	O=C(CNCc1cc(C(O)C(=O)O)[n-]n1)c1nnns1	408
[O]C(=O)C(O)c1cc(CNCC(=O)c2nnns2)n[nH]1	O=C(CNCc1cc(C(O)C(=O)[O-])[nH]n1)c1nnns1	481